# Computed deprotonation enthalpies of N#CCc1ccc([N+](=O)[O-])cc1 (gas phase, 298.15 K, machine-learned potential, ±0.5 kcal/mol)

ion formed,atom,deprotonation enthalpy (kcal/mol)
N#C[CH-]c1ccc([N+](=O)[O-])cc1,C,328.8